Bond strengths (computed, gas phase, 298.15 K, from a machine-learned potential, ±2 kJ/mol):

CC(C)(C)N1CC(C(F)(F)F)CC1=O:

bond: radicals formed | bond dissociation enthalpy (kJ/mol)
- C-F: CC(C)(C)N1CC([C](F)F)CC1=O + fluorine atom ([F]) | 534.4
- C-H: [CH2]C(C)(C)N1CC(C(F)(F)F)CC1=O + hydrogen atom ([H]) | 430.1
- C-H: CC(C)(C)N1C[C](C(F)(F)F)CC1=O + hydrogen atom ([H]) | 415.3
- C-C: CC(C)(C)N1C[CH]CC1=O + F[C](F)F | 411.9
- C-H: CC(C)(C)N1CC(C(F)(F)F)[CH]C1=O + hydrogen atom ([H]) | 403.4
- C-N: tert-butyl radical (C[C](C)C) + O=C1CC(C(F)(F)F)C[N]1 | 384.8
- C-H: CC(C)(C)N1[CH]C(C(F)(F)F)CC1=O + hydrogen atom ([H]) | 383.2
- C-C: methyl radical ([CH3]) + C[C](C)N1CC(C(F)(F)F)CC1=O | 349.7

CC(=O)OCOCC(=O)O:

- O-H: CC(=O)OCOCC([O])=O + hydrogen atom ([H]) | 465.3
- C-O: CC(=O)OCOC[C]=O + hydroxyl radical ([OH]) | 455.9
- C-H: CC(=O)O[CH]OCC(=O)O + hydrogen atom ([H]) | 422.7
- C-H: [CH2]C(=O)OCOCC(=O)O + hydrogen atom ([H]) | 415.1
- C-O: acetyl radical (C[C]=O) + [O]COCC(=O)O | 404.3
- C-C: methyl radical ([CH3]) + O=[C]OCOCC(=O)O | 401.2
- C-H: CC(=O)OCO[CH]C(=O)O + hydrogen atom ([H]) | 384.4
- C-O: CC([O])=O + [CH2]OCC(=O)O | 382.2
- C-O: [CH2]OC(C)=O + [O]CC(=O)O | 380.1
- C-C: [CH2]OCOC(C)=O + O=[C]O | 372.7
- C-O: CC(=O)OC[O] + [CH2]C(=O)O | 331.1

CC(=O)NN1CC(C(C)C)CC1=O:

- C-H: [CH2]C(C)C1CC(=O)N(NC(C)=O)C1 + hydrogen atom ([H]) | 426.6
- C-H: [CH2]C(=O)NN1CC(C(C)C)CC1=O + hydrogen atom ([H]) | 413.2
- C-H: C[C](C)C1CC(=O)N(NC(C)=O)C1 + hydrogen atom ([H]) | 409.7
- C-H: CC(=O)NN1C[C](C(C)C)CC1=O + hydrogen atom ([H]) | 408.2
- C-H: CC(=O)NN1CC(C(C)C)[CH]C1=O + hydrogen atom ([H]) | 400.0
- C-H: CC(=O)NN1[CH]C(C(C)C)CC1=O + hydrogen atom ([H]) | 398.7
- N-H: CC(=O)[N]N1CC(C(C)C)CC1=O + hydrogen atom ([H]) | 384.3
- C-C: methyl radical ([CH3]) + CC(C)C1CC(=O)N(N[C]=O)C1 | 376.8
- C-C: C[CH]C1CC(=O)N(NC(C)=O)C1 + methyl radical ([CH3]) | 372.3
- C-C: CC(=O)NN1C[CH]CC1=O + isopropyl radical (C[CH]C) | 365.0
- N-N: CC([NH])=O + CC(C)C1C[N]C(=O)C1 | 345.0
- C-N: acetyl radical (C[C]=O) + CC(C)C1CC(=O)N([NH])C1 | 313.8

NCCNS(=O)(=O)c1cccc(CN)c1:

- C-H: NCCNS(=O)(=O)c1[c]ccc(CN)c1 + hydrogen atom ([H]) | 479.4
- C-H: NCCNS(=O)(=O)c1[c]c(CN)ccc1 + hydrogen atom ([H]) | 477.6
- C-H: NCCNS(=O)(=O)c1cc[c]c(CN)c1 + hydrogen atom ([H]) | 476.1
- C-H: NCCNS(=O)(=O)c1c[c]cc(CN)c1 + hydrogen atom ([H]) | 470.6
- N-H: NCC[N]S(=O)(=O)c1cccc(CN)c1 + hydrogen atom ([H]) | 433.7
- N-H: [NH]CCNS(=O)(=O)c1cccc(CN)c1 + hydrogen atom ([H]) | 422.5
- N-H: [NH]Cc1cccc(S(=O)(=O)NCCN)c1 + hydrogen atom ([H]) | 418.4
- C-C: NCCNS(=O)(=O)c1c[c]ccc1 + [CH2]N | 400.5
- C-H: NC[CH]NS(=O)(=O)c1cccc(CN)c1 + hydrogen atom ([H]) | 394.1
- C-N: [CH2]CN + [NH]S(=O)(=O)c1cccc(CN)c1 | 387.2
- C-H: N[CH]CNS(=O)(=O)c1cccc(CN)c1 + hydrogen atom ([H]) | 386.2
- C-N: amino radical ([NH2]) + [CH2]CNS(=O)(=O)c1cccc(CN)c1 | 369.5
- C-S: NCCN[S](=O)=O + NCc1c[c]ccc1 | 355.7
- C-C: [CH2]N + [CH2]NS(=O)(=O)c1cccc(CN)c1 | 335.5
- C-H: N[CH]c1cccc(S(=O)(=O)NCCN)c1 + hydrogen atom ([H]) | 334.1
- N-S: [NH]CCN + NCc1cccc([S](=O)=O)c1 | 314.4
- C-N: [CH2]c1cccc(S(=O)(=O)NCCN)c1 + amino radical ([NH2]) | 308.5

CC(=O)C(F)CC(C)C:

- C-F: CC(=O)[CH]CC(C)C + fluorine atom ([F]) | 436.2
- C-H: [CH2]C(C)CC(F)C(C)=O + hydrogen atom ([H]) | 425.2
- C-H: CC(=O)C(F)[CH]C(C)C + hydrogen atom ([H]) | 417.7
- C-H: C[C](C)CC(F)C(C)=O + hydrogen atom ([H]) | 404.2
- C-H: [CH2]C(=O)C(F)CC(C)C + hydrogen atom ([H]) | 400.7
- C-C: [CH2]C(F)C(C)=O + isopropyl radical (C[CH]C) | 370.9
- C-C: C[CH]CC(F)C(C)=O + methyl radical ([CH3]) | 370.6
- C-H: CC(=O)[C](F)CC(C)C + hydrogen atom ([H]) | 365.7
- C-C: methyl radical ([CH3]) + CC(C)CC(F)[C]=O | 359.5
- C-C: CC(=O)[CH]F + [CH2]C(C)C | 347.9
- C-C: acetyl radical (C[C]=O) + CC(C)C[CH]F | 346.2

CC(=CC(N)=O)S(C)(=O)=O:

- N-H: CC(=CC([NH])=O)S(C)(=O)=O + hydrogen atom ([H]) | 472.5
- C-H: CC(=[C]C(N)=O)S(C)(=O)=O + hydrogen atom ([H]) | 452.7
- C-H: [CH2]S(=O)(=O)C(C)=CC(N)=O + hydrogen atom ([H]) | 436.8
- C-C: methyl radical ([CH3]) + CS(=O)(=O)[C]=CC(N)=O | 430.6
- C-C: [CH]=C(C)S(C)(=O)=O + N[C]=O | 409.1
- C-N: CC(=C[C]=O)S(C)(=O)=O + amino radical ([NH2]) | 392.4
- C-H: [CH2]C(=CC(N)=O)S(C)(=O)=O + hydrogen atom ([H]) | 364.2
- C-S: C[C]=CC(N)=O + C[S](=O)=O | 321.4
- C-S: CC(=CC(N)=O)[S](=O)=O + methyl radical ([CH3]) | 300.1

O=C(O)C(NF)B(O)O:

- B-O: O=C(O)C([B]O)NF + hydroxyl radical ([OH]) | 648.7
- O-H: [O]B(O)C(NF)C(=O)O + hydrogen atom ([H]) | 497.5
- O-H: [O]C(=O)C(NF)B(O)O + hydrogen atom ([H]) | 466.7
- C-O: O=[C]C(NF)B(O)O + hydroxyl radical ([OH]) | 460.5
- C-B: O=C(O)[CH]NF + O[B]O | 386.6
- N-H: O=C(O)C([N]F)B(O)O + hydrogen atom ([H]) | 374.4
- C-H: O=C(O)[C](NF)B(O)O + hydrogen atom ([H]) | 343.2
- C-C: O=[C]O + OB(O)[CH]NF | 333.1
- C-N: O=C(O)[CH]B(O)O + [NH]F | 288.3
- F-N: [NH]C(B(O)O)C(=O)O + fluorine atom ([F]) | 274.4

COB(OC(F)(F)F)n1ncnn1:

- B-O: CO[B]n1ncnn1 + [O]C(F)(F)F | 614.1
- B-O: methoxy radical (C[O]) + FC(F)(F)O[B]n1ncnn1 | 588.3
- B-N: CO[B]OC(F)(F)F + C1=N[N]N=N1 | 547.3
- C-F: COB(O[C](F)F)n1ncnn1 + fluorine atom ([F]) | 534.2
- C-H: COB(OC(F)(F)F)n1n[c]nn1 + hydrogen atom ([H]) | 509.8
- C-O: COB([O])n1ncnn1 + F[C](F)F | 468.3
- C-H: [CH2]OB(OC(F)(F)F)n1ncnn1 + hydrogen atom ([H]) | 417.8
- C-O: methyl radical ([CH3]) + [O]B(OC(F)(F)F)n1ncnn1 | 406.6